Conformers, calculated (gas phase, atoms numbered as in the SMILES, hydrogens last, ±0.4 kJ/mol):

CCCC(=C=O)C(F)F:

| conformer | shape | energy above the lowest (kJ/mol) |
| --- | --- | --- |
| 1 | C1-C2-C3-C4 180°; C2-C3-C4-C5 0°; C3-C4-C7-F8 58° | 0.00 |
| 2 | C1-C2-C3-C4 62°; C2-C3-C4-C5 -106°; C3-C4-C7-F8 52° | 0.41 |
| 3 | C1-C2-C3-C4 -66°; C2-C3-C4-C5 96°; C3-C4-C7-F8 60° | 0.49 |
| 4 | C1-C2-C3-C4 68°; C2-C3-C4-C5 -91°; C3-C4-C7-F8 -57° | 0.71 |
| 5 | C1-C2-C3-C4 -178°; C2-C3-C4-C5 -96°; C3-C4-C7-F8 57° | 1.20 |

c1cnc(Oc2cncnn2)cn1:

| conformer | shape | energy above the lowest (kJ/mol) |
| --- | --- | --- |
| 1 | N3-C4-O5-C6 -50°; C4-O5-C6-C7 150° | 0.00 |
| 2 | N3-C4-O5-C6 -4°; C4-O5-C6-C7 -62° | 1.01 |
| 3 | N3-C4-O5-C6 -180°; C4-O5-C6-C7 180° | 8.73 |
| 4 | N3-C4-O5-C6 0°; C4-O5-C6-C7 180° | 21.87 |

O=C(Cc1ccc([N+](=O)[O-])cc1)SC[C@H]1CO1:

| conformer | shape | energy above the lowest (kJ/mol) |
| --- | --- | --- |
| 1 | O1-C2-C3-C4 83°; C2-C3-C4-C5 107°; C6-C7-N8-O9 180°; O1-C2-S13-C14 -5°; C2-S13-C14-C15 -85° | 0.00 |
| 2 | O1-C2-C3-C4 -82°; C2-C3-C4-C5 -113°; C6-C7-N8-O9 -179°; O1-C2-S13-C14 0°; C2-S13-C14-C15 -89° | 1.22 |
| 3 | O1-C2-C3-C4 -80°; C2-C3-C4-C5 -102°; C6-C7-N8-O9 0°; O1-C2-S13-C14 2°; C2-S13-C14-C15 -82° | 1.44 |
| 4 | O1-C2-C3-C4 -81°; C2-C3-C4-C5 -106°; C6-C7-N8-O9 2°; O1-C2-S13-C14 3°; C2-S13-C14-C15 79° | 1.52 |
| 5 | O1-C2-C3-C4 79°; C2-C3-C4-C5 103°; C6-C7-N8-O9 0°; O1-C2-S13-C14 -1°; C2-S13-C14-C15 82° | 2.22 |

CC(C)(C)CC(=O)CC=O:

| conformer | shape | energy above the lowest (kJ/mol) |
| --- | --- | --- |
| 1 | C1-C2-C5-C6 -61°; C2-C5-C6-O7 -1°; C5-C6-C8-C9 -109°; C6-C8-C9-O10 122° | 0.00 |
| 2 | C1-C2-C5-C6 -64°; C2-C5-C6-O7 84°; C5-C6-C8-C9 -84°; C6-C8-C9-O10 106° | 1.69 |
| 3 | C1-C2-C5-C6 -175°; C2-C5-C6-O7 -80°; C5-C6-C8-C9 -163°; C6-C8-C9-O10 129° | 1.75 |
| 4 | C1-C2-C5-C6 67°; C2-C5-C6-O7 -75°; C5-C6-C8-C9 -174°; C6-C8-C9-O10 -128° | 2.48 |